## Proton affinities of CC#CC(CN)C(=O)O (calculated, isolated molecules, 298.15 K, from a machine-learned potential, ±0.5 kcal/mol)

ion formed: atom; proton affinity (kcal/mol)
CC#CC(C[NH3+])C(=O)O: N; 226.5